**Electron affinities of radicals, calculated (gas phase, 298.15 K, from a machine-learned potential, ±2 kJ/mol)**

radical	anion	electron affinity (kJ/mol)
CCCS[CH]C#N	CCCS[CH-]C#N	170.6
Fc1ccc2c(c1)[N]C=C2Cc1ccccc1	Fc1ccc2c(Cc3ccccc3)c[n-]c2c1	251.0